Calculated conformers (isolated molecules, atoms numbered as in the SMILES, hydrogens last, ±0.4 kJ/mol)

CO[C@H]1C[C@@](O)(NC(=O)c2nnc[nH]2)C[C@H]1NCc1ccnnn1

| conformer | shape | relative energy (kJ/mol) |
| --- | --- | --- |
| 1 | C1-O2-C3-C4 69°; C4-C5-O6-H31 180°; C4-C5-N7-C8 -174°; C5-N7-C8-O9 1°; N7-C8-C10-N11 -6°; hydrogen bond O6-H···O9 2.08 Å | 0.0 |
| 2 | C1-O2-C3-C4 162°; C4-C5-O6-H31 172°; C4-C5-N7-C8 -173°; C5-N7-C8-O9 13°; N7-C8-C10-N11 11°; hydrogen bond O6-H···O9 1.99 Å | 12.8 |
| 3 | C1-O2-C3-C4 144°; C4-C5-O6-H31 179°; C4-C5-N7-C8 -172°; C5-N7-C8-O9 0°; N7-C8-C10-N11 -1°; hydrogen bond O6-H···O9 2.07 Å | 22.9 |
| 4 | C1-O2-C3-C4 160°; C4-C5-O6-H31 174°; C4-C5-N7-C8 -171°; C5-N7-C8-O9 10°; N7-C8-C10-N11 9°; hydrogen bond O6-H···O9 1.98 Å | 23.7 |
| 5 | C1-O2-C3-C4 158°; C4-C5-O6-H31 173°; C4-C5-N7-C8 -171°; C5-N7-C8-O9 8°; N7-C8-C10-N11 4°; hydrogen bond O6-H···O9 1.98 Å | 24.6 |

CO[C@H]1C[C@@](O)(NC(=O)c2nnc[nH]2)C[C@@H]1NCc1ccnnn1

| conformer | shape | relative energy (kJ/mol) |
| --- | --- | --- |
| 1 | C1-O2-C3-C4 69°; C4-C5-O6-H31 68°; C4-C5-N7-C8 -73°; C5-N7-C8-O9 0°; N7-C8-C10-N11 -1°; hydrogen bond O6-H···O9 2.07 Å | 0.0 |
| 2 | C1-O2-C3-C4 74°; C4-C5-O6-H31 66°; C4-C5-N7-C8 -71°; C5-N7-C8-O9 2°; N7-C8-C10-N11 0°; hydrogen bond O6-H···O9 2.09 Å | 6.4 |
| 3 | C1-O2-C3-C4 -68°; C4-C5-O6-H31 180°; C4-C5-N7-C8 165°; C5-N7-C8-O9 14°; N7-C8-C10-N11 -19°; hydrogen bond N14-H···N23 2.21 Å | 7.1 |
| 4 | C1-O2-C3-C4 75°; C4-C5-O6-H31 -179°; C4-C5-N7-C8 -173°; C5-N7-C8-O9 -2°; N7-C8-C10-N11 0°; hydrogen bond O6-H···O9 2.12 Å | 9.3 |
| 5 | C1-O2-C3-C4 165°; C4-C5-O6-H31 68°; C4-C5-N7-C8 -73°; C5-N7-C8-O9 0°; N7-C8-C10-N11 -1°; hydrogen bond O6-H···O9 2.03 Å; hydrogen bond N17-H···O6 2.18 Å | 9.4 |

CO[C@H]1C[C@](O)([N+](=O)[O-])c2nnc(N(C)c3cnn[nH]3)nc2O1

| conformer | shape | relative energy (kJ/mol) |
| --- | --- | --- |
| 1 | C1-O2-C3-C4 169°; C4-C5-O6-H30 166°; C4-C5-N7-O8 -57°; N12-C13-N14-C15 180°; C13-N14-C16-C17 179°; hydrogen bond N20-H···N12 2.05 Å | 0.0 |
| 2 | C1-O2-C3-C4 170°; C4-C5-O6-H30 167°; C4-C5-N7-O8 129°; N12-C13-N14-C15 -1°; C13-N14-C16-C17 178°; hydrogen bond N20-H···N21 2.08 Å | 2.2 |
| 3 | C1-O2-C3-C4 168°; C4-C5-O6-H30 168°; C4-C5-N7-O8 -54°; N12-C13-N14-C15 -1°; C13-N14-C16-C17 -173°; hydrogen bond N20-H···N21 2.08 Å | 2.3 |

CO[C@H]1C[C@@](O)([N+](=O)[O-])c2nnc(N(C)c3cnn[nH]3)nc2O1

| conformer | shape | relative energy (kJ/mol) |
| --- | --- | --- |
| 1 | C1-O2-C3-C4 172°; C4-C5-O6-H30 171°; C4-C5-N7-O8 -132°; N12-C13-N14-C15 179°; C13-N14-C16-C17 -177°; hydrogen bond N20-H···N12 2.05 Å | 0.0 |
| 2 | C1-O2-C3-C4 171°; C4-C5-O6-H30 173°; C4-C5-N7-O8 -131°; N12-C13-N14-C15 0°; C13-N14-C16-C17 178°; hydrogen bond N20-H···N21 2.08 Å | 2.4 |
| 3 | C1-O2-C3-C4 -54°; C4-C5-O6-H30 171°; C4-C5-N7-O8 -134°; N12-C13-N14-C15 -180°; C13-N14-C16-C17 -179°; hydrogen bond N20-H···N12 2.05 Å | 8.3 |

CO[C@H]1C[C@H](O)[C@H](O)[C@]2(CN)CCN[C@@H]12

| conformer | shape | relative energy (kJ/mol) |
| --- | --- | --- |
| 1 | C1-O2-C3-C4 83°; C4-C5-O6-H23 -77°; C5-C7-O8-H25 161°; C7-C9-C10-N11 -63°; C9-C10-N11-H28 83°; O2 on C3 axial; O6 on C5 equatorial; O8 on C7 axial; C10 on C9 axial; C12 on C9 equatorial; N14 on C15 equatorial; hydrogen bond O6-H···O8 2.23 Å | 0.0 |
| 2 | C1-O2-C3-C4 161°; C4-C5-O6-H23 50°; C5-C7-O8-H25 48°; C7-C9-C10-N11 -65°; C9-C10-N11-H28 -161°; O2 on C3 axial; O6 on C5 equatorial; O8 on C7 axial; C10 on C9 axial; C12 on C9 equatorial; N14 on C15 equatorial; hydrogen bond O8-H···O6 2.19 Å | 3.3 |
| 3 | C1-O2-C3-C4 81°; C4-C5-O6-H23 -84°; C5-C7-O8-H25 -81°; C7-C9-C10-N11 -64°; C9-C10-N11-H28 -161°; O2 on C3 axial; O6 on C5 equatorial; O8 on C7 axial; C10 on C9 axial; C12 on C9 equatorial; N14 on C15 equatorial; hydrogen bond O6-H···O8 2.20 Å | 7.2 |
| 4 | C1-O2-C3-C4 84°; C4-C5-O6-H23 -78°; C5-C7-O8-H25 158°; C7-C9-C10-N11 -64°; C9-C10-N11-H28 88°; O2 on C3 axial; O6 on C5 equatorial; O8 on C7 axial; C10 on C9 axial; C12 on C9 equatorial; N14 on C15 equatorial; hydrogen bond O6-H···O8 2.20 Å | 8.8 |

CO[C@H]1C[C@H](O)[C@H](O)[C@@]2(CN)CCN[C@H]12

| conformer | shape | relative energy (kJ/mol) |
| --- | --- | --- |
| 1 | C1-O2-C3-C4 144°; C4-C5-O6-H23 -175°; C5-C7-O8-H25 -108°; C7-C9-C10-N11 66°; C9-C10-N11-H28 -163°; O2 on C3 equatorial; O6 on C5 axial; O8 on C7 equatorial; C10 on C9 axial; C12 on C9 equatorial; N14 on C15 equatorial; hydrogen bond O6-H···O8 2.23 Å; hydrogen bond O8-H···N11 1.85 Å | 0.0 |
| 2 | C1-O2-C3-C4 144°; C4-C5-O6-H23 -64°; C5-C7-O8-H25 -27°; C7-C9-C10-N11 -75°; C9-C10-N11-H28 163°; O2 on C3 equatorial; O6 on C5 axial; O8 on C7 equatorial; C10 on C9 axial; C12 on C9 equatorial; N14 on C15 equatorial; hydrogen bond O6-H···N11 1.81 Å; hydrogen bond O8-H···O6 2.11 Å | 4.0 |
| 3 | C1-O2-C3-C4 77°; C4-C5-O6-H23 -170°; C5-C7-O8-H25 -178°; C7-C9-C10-N11 170°; C9-C10-N11-H28 -68°; O2 on C3 equatorial; O6 on C5 axial; O8 on C7 equatorial; C10 on C9 axial; C12 on C9 equatorial; N14 on C15 equatorial; hydrogen bond O6-H···O8 2.20 Å; hydrogen bond N11-H···N14 2.26 Å | 21.9 |
| 4 | C1-O2-C3-C4 148°; C4-C5-O6-H23 77°; C5-C7-O8-H25 -40°; C7-C9-C10-N11 169°; C9-C10-N11-H28 64°; O2 on C3 equatorial; O6 on C5 axial; O8 on C7 equatorial; C10 on C9 axial; C12 on C9 equatorial; N14 on C15 equatorial; hydrogen bond O8-H···O6 2.14 Å; hydrogen bond N11-H···N14 2.26 Å | 22.6 |
| 5 | C1-O2-C3-C4 161°; C4-C5-O6-H23 -172°; C5-C7-O8-H25 179°; C7-C9-C10-N11 175°; C9-C10-N11-H28 -74°; O2 on C3 equatorial; O6 on C5 axial; O8 on C7 equatorial; C10 on C9 axial; C12 on C9 equatorial; N14 on C15 equatorial; hydrogen bond O6-H···O8 2.21 Å; hydrogen bond N14-H···N11 2.19 Å | 24.7 |